A relaxed molecule, calculated positions (Å). Atoms in the order of the SMILES, hydrogens last

CC(=O)CCC(=O)N(C)CP(C)C

Bonds of each atom but hydrogen, with their lengths:
C1: C2 1.49, H14 1.09, H15 1.10, H16 1.09
C2: C1 1.49, O3 1.22, C4 1.51
O3: C2 1.22
C4: C2 1.51, C5 1.50, H17 1.10, H18 1.09
C5: C4 1.50, C6 1.52, H19 1.10, H20 1.09
C6: C5 1.52, O7 1.22, N8 1.36
O7: C6 1.22
N8: C6 1.36, C9 1.44, C10 1.45
C9: N8 1.44, H21 1.10, H22 1.09, H23 1.08
C10: N8 1.45, P11 1.87, H24 1.09, H25 1.08
P11: C10 1.87, C12 1.83, C13 1.84
C12: P11 1.83, H26 1.09, H27 1.09, H28 1.10
C13: P11 1.84, H29 1.10, H30 1.10, H31 1.08

atom x y z
C1 1.55 2.67 2.52
C2 0.49 2.51 1.48
O3 -0.62 2.09 1.75
C4 0.85 2.89 0.06
C5 0.06 2.09 -0.94
C6 0.41 0.62 -0.79
O7 1.33 0.28 -0.06
N8 -0.33 -0.29 -1.48
C9 -1.42 0.03 -2.37
C10 -0.06 -1.70 -1.27
P11 -1.29 -2.47 -0.09
C12 -0.63 -1.80 1.48
C13 -0.55 -4.15 -0.06
H14 1.13 2.56 3.52
H15 2.04 3.65 2.43
H16 2.31 1.91 2.35
H17 0.64 3.96 -0.05
H18 1.92 2.76 -0.08
H19 -1.01 2.23 -0.75
H20 0.26 2.42 -1.96
H21 -1.20 -0.36 -3.37
H22 -2.34 -0.43 -2.02
H23 -1.57 1.10 -2.44
H24 -0.14 -2.22 -2.23
H25 0.95 -1.81 -0.89
H26 0.44 -1.97 1.58
H27 -0.82 -0.73 1.54
H28 -1.16 -2.28 2.31
H29 0.53 -4.12 0.13
H30 -0.72 -4.65 -1.02
H31 -1.03 -4.74 0.71